Conformers (computed, isolated molecules, atoms numbered as in the SMILES, hydrogens last, ±0.4 kJ/mol):

**NC(=O)C/C=N\CF**

conformer,shape,ΔE (kJ/mol)
1,H9-N1-C2-O3 4°; N1-C2-C4-C5 90°; C2-C4-C5-N6 -96°; C5-N6-C7-F8 6°,0.00
2,H9-N1-C2-O3 -4°; N1-C2-C4-C5 160°; C2-C4-C5-N6 -175°; C5-N6-C7-F8 -2°,4.19
3,H9-N1-C2-O3 -179°; N1-C2-C4-C5 -152°; C2-C4-C5-N6 171°; C5-N6-C7-F8 178°,11.57

**NC(=O)C/C=N/CO**

conformer,shape,ΔE (kJ/mol)
1,H9-N1-C2-O3 -5°; N1-C2-C4-C5 -15°; C2-C4-C5-N6 8°; C5-N6-C7-O8 -121°; N6-C7-O8-H16 -59°; hydrogen bond N1-H···N6 1.98 Å,0.00
2,H9-N1-C2-O3 2°; N1-C2-C4-C5 138°; C2-C4-C5-N6 -129°; C5-N6-C7-O8 127°; N6-C7-O8-H16 49°,4.95
3,H9-N1-C2-O3 -174°; N1-C2-C4-C5 -144°; C2-C4-C5-N6 131°; C5-N6-C7-O8 -125°; N6-C7-O8-H16 -49°,5.05
4,H9-N1-C2-O3 -173°; N1-C2-C4-C5 -133°; C2-C4-C5-N6 132°; C5-N6-C7-O8 129°; N6-C7-O8-H16 49°,5.15
5,H9-N1-C2-O3 8°; N1-C2-C4-C5 103°; C2-C4-C5-N6 -121°; C5-N6-C7-O8 -128°; N6-C7-O8-H16 -50°,5.21

**NC(=O)C/C=N\CO**

conformer,shape,ΔE (kJ/mol)
1,H9-N1-C2-O3 178°; N1-C2-C4-C5 -106°; C2-C4-C5-N6 -81°; C5-N6-C7-O8 -4°; N6-C7-O8-H16 69°; hydrogen bond O8-H···O3 1.84 Å,0.00
2,H9-N1-C2-O3 -169°; N1-C2-C4-C5 -82°; C2-C4-C5-N6 111°; C5-N6-C7-O8 -75°; N6-C7-O8-H16 -66°; hydrogen bond N1-H···O8 2.09 Å,5.44
3,H9-N1-C2-O3 179°; N1-C2-C4-C5 -152°; C2-C4-C5-N6 175°; C5-N6-C7-O8 -177°; N6-C7-O8-H16 -14°,13.20

**NC(=O)C/C=N/Cc1ccccc1**

conformer,shape,ΔE (kJ/mol)
1,H14-N1-C2-O3 -6°; N1-C2-C4-C5 -20°; C2-C4-C5-N6 8°; C5-N6-C7-C8 -119°; N6-C7-C8-C9 -75°; hydrogen bond N1-H···N6 1.98 Å,0.00
2,H14-N1-C2-O3 -169°; N1-C2-C4-C5 -19°; C2-C4-C5-N6 8°; C5-N6-C7-C8 -118°; N6-C7-C8-C9 109°; hydrogen bond N1-H···N6 1.97 Å,0.05
3,H14-N1-C2-O3 171°; N1-C2-C4-C5 51°; C2-C4-C5-N6 -74°; C5-N6-C7-C8 -117°; N6-C7-C8-C9 111°; hydrogen bond N1-H···N6 2.23 Å,0.77
4,H14-N1-C2-O3 -179°; N1-C2-C4-C5 45°; C2-C4-C5-N6 -85°; C5-N6-C7-C8 -113°; N6-C7-C8-C9 -82°,0.86
5,H14-N1-C2-O3 171°; N1-C2-C4-C5 142°; C2-C4-C5-N6 -123°; C5-N6-C7-C8 -113°; N6-C7-C8-C9 -120°,7.54

**NC(=O)C/N=C\CC(=O)O**

conformer,shape,ΔE (kJ/mol)
1,H11-N1-C2-O3 0°; N1-C2-C4-N5 1°; C2-C4-N5-C6 177°; N5-C6-C7-C8 -179°; C6-C7-C8-O9 1°,0.00
2,H11-N1-C2-O3 0°; N1-C2-C4-N5 2°; C2-C4-N5-C6 177°; N5-C6-C7-C8 162°; C6-C7-C8-O9 -125°,4.98
3,H11-N1-C2-O3 1°; N1-C2-C4-N5 2°; C2-C4-N5-C6 -177°; N5-C6-C7-C8 116°; C6-C7-C8-O9 -116°,5.43
4,H11-N1-C2-O3 5°; N1-C2-C4-N5 -8°; C2-C4-N5-C6 -84°; N5-C6-C7-C8 132°; C6-C7-C8-O9 -10°,11.20

**NC(=O)C/N=C/CC(F)(F)F**

conformer,shape,ΔE (kJ/mol)
1,H12-N1-C2-O3 0°; N1-C2-C4-N5 -13°; C2-C4-N5-C6 -133°; N5-C6-C7-C8 -122°; C6-C7-C8-F9 -59°,0.00
2,H12-N1-C2-O3 -1°; N1-C2-C4-N5 15°; C2-C4-N5-C6 135°; N5-C6-C7-C8 -125°; C6-C7-C8-F9 -179°,0.23
3,H12-N1-C2-O3 179°; N1-C2-C4-N5 -2°; C2-C4-N5-C6 -179°; N5-C6-C7-C8 122°; C6-C7-C8-F9 179°,4.22